Tautomers, computed (isolated molecules, 298.15 K, ±0.02 eV):

{"tautomer_a": "CSC1=C(O)OC(C(=N)O)C1", "tautomer_b": "CSC1CC(C(N)=O)OC1=O", "delta_h_a_to_b_ev": -1.418, "delta_g_a_to_b_ev": -1.413}
{"tautomer_a": "CSC1=C(O)OC(C(N)=O)C1", "tautomer_b": "CSC1CC(C(N)=O)OC1=O", "delta_h_a_to_b_ev": -0.844, "delta_g_a_to_b_ev": -0.839}
{"tautomer_a": "CSC1CC(=C(N)O)OC1=O", "tautomer_b": "CSC1CC(C(N)=O)OC1=O", "delta_h_a_to_b_ev": -1.111, "delta_g_a_to_b_ev": -1.112}
{"tautomer_a": "CSC1=C(O)OC(=C(N)O)C1", "tautomer_b": "CSC1CC(C(N)=O)OC1=O", "delta_h_a_to_b_ev": -2.110, "delta_g_a_to_b_ev": -2.073}
{"tautomer_a": "CSC1CC(C)=C(O)O1", "tautomer_b": "CSC1CC(C)C(=O)O1", "delta_h_a_to_b_ev": -1.036, "delta_g_a_to_b_ev": -1.001}
{"tautomer_a": "CSC1=C(O)OC(C)C1", "tautomer_b": "CSC1CC(C)OC1=O", "delta_h_a_to_b_ev": -1.011, "delta_g_a_to_b_ev": -0.977}
{"tautomer_a": "CSC1CC(C2CC2)=C(O)O1", "tautomer_b": "CSC1CC(C2CC2)C(=O)O1", "delta_h_a_to_b_ev": -0.997, "delta_g_a_to_b_ev": -0.998}
{"tautomer_a": "CSC1CC(=CO)C(=O)O1", "tautomer_b": "CSC1CC(C=O)C(=O)O1", "delta_h_a_to_b_ev": 0.031, "delta_g_a_to_b_ev": -0.006}
{"tautomer_a": "CSC1CC(C=O)=C(O)O1", "tautomer_b": "CSC1CC(C=O)C(=O)O1", "delta_h_a_to_b_ev": -0.353, "delta_g_a_to_b_ev": -0.391}
{"tautomer_a": "CSC1CC(CN)=C(O)O1", "tautomer_b": "CSC1CC(CN)C(=O)O1", "delta_h_a_to_b_ev": -0.941, "delta_g_a_to_b_ev": -0.949}
{"tautomer_a": "CSC1CC(CO)=C(O)O1", "tautomer_b": "CSC1CC(CO)C(=O)O1", "delta_h_a_to_b_ev": -1.057, "delta_g_a_to_b_ev": -1.019}
{"tautomer_a": "CSC1=C(O)OC(CO)C1", "tautomer_b": "CSC1CC(CO)OC1=O", "delta_h_a_to_b_ev": -0.886, "delta_g_a_to_b_ev": -0.872}